## Conformers, calculated (isolated molecules, atoms numbered as in the SMILES, hydrogens last, machine-learned potential, ±0.1 kcal/mol)

### NN(c1nnoc1Cl)C(F)F

| conformer | shape | energy above the lowest (kcal/mol) |
| --- | --- | --- |
| 1 | H12-N1-N2-C3 -147°; N1-N2-C3-N4 -130°; N1-N2-C9-F10 -63° | 0.00 |
| 2 | H12-N1-N2-C3 27°; N1-N2-C3-N4 -39°; N1-N2-C9-F10 172° | 1.89 |
| 3 | H12-N1-N2-C3 -81°; N1-N2-C3-N4 -128°; N1-N2-C9-F10 -63° | 2.37 |
| 4 | H12-N1-N2-C3 -58°; N1-N2-C3-N4 -1°; N1-N2-C9-F10 -120° | 2.85 |

### C[S@](=O)[C@H]1COC(=O)[C@H]1CO

| conformer | shape | energy above the lowest (kcal/mol) |
| --- | --- | --- |
| 1 | C1-S2-C4-C5 63°; C7-C9-C10-O11 55°; C9-C10-O11-H21 83°; hydrogen bond O11-H···O3 1.88 Å | 0.00 |
| 2 | C1-S2-C4-C5 -61°; C7-C9-C10-O11 177°; C9-C10-O11-H21 -81°; hydrogen bond O11-H···O3 1.90 Å | 0.39 |
| 3 | C1-S2-C4-C5 73°; C7-C9-C10-O11 -66°; C9-C10-O11-H21 58°; hydrogen bond O11-H···O8 2.09 Å | 2.71 |
| 4 | C1-S2-C4-C5 155°; C7-C9-C10-O11 -171°; C9-C10-O11-H21 164° | 2.87 |